Conformers (calculated, gas phase, atoms numbered as in the SMILES, hydrogens last, machine-learned potential, ±0.004 eV):

CC(=O)O[C@@H]1C=CC1

conformer: shape | relative energy (eV)
1: C1-C2-O4-C5 180°; C2-O4-C5-C6 174° | 0.000
2: C1-C2-O4-C5 -177°; C2-O4-C5-C6 51° | 0.129
3: C1-C2-O4-C5 1°; C2-O4-C5-C6 178° | 0.295

C[Si](C)(C)CC(=O)O/N=C/CF

1: C1-Si2-C5-C6 53°; Si2-C5-C6-O7 80°; C5-C6-O8-N9 172°; C6-O8-N9-C10 174°; N9-C10-C11-F12 -127° | 0.000
2: C1-Si2-C5-C6 178°; Si2-C5-C6-O7 82°; C5-C6-O8-N9 172°; C6-O8-N9-C10 173°; N9-C10-C11-F12 -126° | 0.001
3: C1-Si2-C5-C6 -63°; Si2-C5-C6-O7 85°; C5-C6-O8-N9 176°; C6-O8-N9-C10 -179°; N9-C10-C11-F12 128° | 0.004
4: C1-Si2-C5-C6 -65°; Si2-C5-C6-O7 86°; C5-C6-O8-N9 -3°; C6-O8-N9-C10 176°; N9-C10-C11-F12 125° | 0.019
5: C1-Si2-C5-C6 -59°; Si2-C5-C6-O7 -84°; C5-C6-O8-N9 3°; C6-O8-N9-C10 179°; N9-C10-C11-F12 124° | 0.023

C[Si](C)(C)CC(=O)O/N=C\CF

1: C1-Si2-C5-C6 51°; Si2-C5-C6-O7 84°; C5-C6-O8-N9 -2°; C6-O8-N9-C10 -180°; N9-C10-C11-F12 -180° | 0.000
2: C1-Si2-C5-C6 64°; Si2-C5-C6-O7 -85°; C5-C6-O8-N9 4°; C6-O8-N9-C10 -178°; N9-C10-C11-F12 179° | 0.000
3: C1-Si2-C5-C6 59°; Si2-C5-C6-O7 86°; C5-C6-O8-N9 176°; C6-O8-N9-C10 -175°; N9-C10-C11-F12 179° | 0.014

C#CN1C[C@@H](C=C)[C@@]2(C(F)(F)F)CC[C@H](O)[C@@H]2C1

1: C4-C5-C6-C7 -127°; C5-C8-C9-F10 -74°; C14-C15-O16-H31 56° | 0.000
2: C4-C5-C6-C7 18°; C5-C8-C9-F10 -70°; C14-C15-O16-H31 57° | 0.020
3: C4-C5-C6-C7 -120°; C5-C8-C9-F10 -59°; C14-C15-O16-H31 -50° | 0.082
4: C4-C5-C6-C7 2°; C5-C8-C9-F10 -60°; C14-C15-O16-H31 -51° | 0.090

C#CN1C[C@@H](C=C)[C@]2(C(F)(F)F)CC[C@@H](O)[C@H]2C1

1: C4-C5-C6-C7 -125°; C5-C8-C9-F10 57°; C14-C15-O16-H31 52° | 0.000
2: C4-C5-C6-C7 -3°; C5-C8-C9-F10 57°; C14-C15-O16-H31 53° | 0.028
3: C4-C5-C6-C7 -124°; C5-C8-C9-F10 -58°; C14-C15-O16-H31 -59° | 0.073
4: C4-C5-C6-C7 -126°; C5-C8-C9-F10 -58°; C14-C15-O16-H31 -60° | 0.079
5: C4-C5-C6-C7 -5°; C5-C8-C9-F10 62°; C14-C15-O16-H31 -59° | 0.111

N/C=N\C(=O)CF

1: H8-N1-C2-N3 -180°; C2-N3-C4-O5 -1°; N3-C4-C6-F7 180°; hydrogen bond N1-H···O5 1.90 Å | 0.000
2: H8-N1-C2-N3 180°; C2-N3-C4-O5 0°; N3-C4-C6-F7 0°; hydrogen bond N1-H···O5 1.88 Å | 0.080